Relaxed molecules: computed positions (Å); atoms in the order of the SMILES, hydrogens last

Clc1ccc(Br)s1:

| atom | x (Å) | y (Å) | z (Å) |
| --- | --- | --- | --- |
| Cl1 | 2.971 | 0.637 | -0.200 |
| C2 | 1.290 | 0.371 | -0.052 |
| C3 | 0.608 | -0.770 | -0.350 |
| C4 | -0.789 | -0.634 | -0.107 |
| C5 | -1.106 | 0.602 | 0.367 |
| Br6 | -2.803 | 1.235 | 0.814 |
| S7 | 0.265 | 1.627 | 0.530 |
| H8 | 1.084 | -1.660 | -0.728 |
| H9 | -1.518 | -1.410 | -0.275 |

Aromatic bonds: C2:C3, C2:S7, C3:C4, C4:C5, C5:S7

O=C(COc1ccccc1)[N+](=O)[O-]:

| atom | x (Å) | y (Å) | z (Å) |
| --- | --- | --- | --- |
| O1 | -0.226 | -0.784 | 2.412 |
| C2 | -0.668 | 0.295 | 2.255 |
| C3 | -0.188 | 1.408 | 1.351 |
| O4 | 0.944 | 1.018 | 0.638 |
| C5 | 0.769 | 0.192 | -0.445 |
| C6 | -0.457 | -0.307 | -0.866 |
| C7 | -0.506 | -1.129 | -1.992 |
| C8 | 0.648 | -1.451 | -2.687 |
| C9 | 1.871 | -0.944 | -2.251 |
| C10 | 1.936 | -0.127 | -1.136 |
| N11 | -1.922 | 0.708 | 3.081 |
| O12 | -2.313 | 1.857 | 2.906 |
| O13 | -2.399 | -0.123 | 3.818 |
| H14 | -1.008 | 1.742 | 0.713 |
| H15 | 0.097 | 2.252 | 1.978 |
| H16 | -1.375 | -0.085 | -0.341 |
| H17 | -1.461 | -1.519 | -2.313 |
| H18 | 0.600 | -2.090 | -3.555 |
| H19 | 2.780 | -1.189 | -2.783 |
| H20 | 2.874 | 0.276 | -0.783 |

Double bonds: O1=C2, N11=O12
Aromatic bonds: C5:C6, C5:C10, C6:C7, C7:C8, C8:C9, C9:C10

O=C1C[C@@H]1C(F)F:

| atom | x (Å) | y (Å) | z (Å) |
| --- | --- | --- | --- |
| O1 | -1.815 | 1.638 | -0.482 |
| C2 | -1.047 | 0.901 | 0.058 |
| C3 | -0.121 | 0.646 | 1.159 |
| C4 | -0.391 | -0.422 | 0.045 |
| C5 | 0.703 | -0.724 | -0.925 |
| F6 | 1.599 | -1.582 | -0.368 |
| F7 | 1.382 | 0.413 | -1.230 |
| H8 | -0.512 | 0.438 | 2.145 |
| H9 | 0.842 | 1.137 | 1.123 |
| H10 | -0.986 | -1.280 | 0.328 |
| H11 | 0.349 | -1.166 | -1.854 |

Double bond: O1=C2

N#C[C@@H]1C(=O)NC(=O)[C@@H]1c1ccc([N+](=O)[O-])cc1:

| atom | x (Å) | y (Å) | z (Å) |
| --- | --- | --- | --- |
| N1 | -2.970 | -0.653 | 1.025 |
| C2 | -2.266 | -1.241 | 0.321 |
| C3 | -1.374 | -1.953 | -0.584 |
| C4 | -0.624 | -3.101 | 0.107 |
| O5 | -1.060 | -3.879 | 0.905 |
| N6 | 0.654 | -3.095 | -0.418 |
| C7 | 0.941 | -2.029 | -1.256 |
| O8 | 1.971 | -1.870 | -1.851 |
| C9 | -0.269 | -1.095 | -1.249 |
| C10 | 0.058 | 0.183 | -0.515 |
| C11 | -0.187 | 1.410 | -1.124 |
| C12 | 0.078 | 2.598 | -0.455 |
| C13 | 0.594 | 2.529 | 0.827 |
| N14 | 0.880 | 3.781 | 1.542 |
| O15 | 1.337 | 3.694 | 2.671 |
| O16 | 0.645 | 4.828 | 0.960 |
| C17 | 0.852 | 1.324 | 1.461 |
| C18 | 0.580 | 0.149 | 0.779 |
| H19 | -1.985 | -2.429 | -1.355 |
| H20 | 1.328 | -3.812 | -0.204 |
| H21 | -0.523 | -0.859 | -2.279 |
| H22 | -0.589 | 1.441 | -2.127 |
| H23 | -0.107 | 3.558 | -0.908 |
| H24 | 1.256 | 1.321 | 2.461 |
| H25 | 0.778 | -0.796 | 1.268 |

Double bonds: C4=O5, C7=O8, N14=O15
Triple bond: N1#C2
Aromatic bonds: C10:C11, C10:C18, C11:C12, C12:C13, C13:C17, C17:C18